Conformers, computed (gas phase, atoms numbered as in the SMILES, hydrogens last, ±0.1 kcal/mol):

C#CC/N=C/[S@](C)=O

conformer	shape	relative energy (kcal/mol)
1	C2-C3-N4-C5 -118°; N4-C5-S6-C7 -53°	0.00
2	C2-C3-N4-C5 119°; N4-C5-S6-C7 -42°	0.20

CC(=O)N/C(=N/c1c(C#N)ncc2nsnc12)c1ncsn1

conformer	shape	relative energy (kcal/mol)
1	C1-C2-N4-C5 4°; C2-N4-C5-N6 5°; C5-N6-C7-C8 123°; N4-C5-C18-N19 -15°	0.00
2	C1-C2-N4-C5 0°; C2-N4-C5-N6 -5°; C5-N6-C7-C8 -86°; N4-C5-C18-N19 -9°	0.15
3	C1-C2-N4-C5 1°; C2-N4-C5-N6 10°; C5-N6-C7-C8 86°; N4-C5-C18-N19 -171°	0.30
4	C1-C2-N4-C5 177°; C2-N4-C5-N6 151°; C5-N6-C7-C8 -73°; N4-C5-C18-N19 -43°	2.82
5	C1-C2-N4-C5 177°; C2-N4-C5-N6 -145°; C5-N6-C7-C8 -128°; N4-C5-C18-N19 -141°	3.46

Cc1cc(CCc2ccoc2N(C)C)nnn1

conformer	shape	relative energy (kcal/mol)
1	C3-C4-C5-C6 -22°; C4-C5-C6-C7 -63°; C5-C6-C7-C8 -62°; O10-C11-N12-C13 -81°	0.00
2	C3-C4-C5-C6 19°; C4-C5-C6-C7 62°; C5-C6-C7-C8 58°; O10-C11-N12-C13 -39°	0.38
3	C3-C4-C5-C6 -96°; C4-C5-C6-C7 57°; C5-C6-C7-C8 -126°; O10-C11-N12-C13 -118°	0.75
4	C3-C4-C5-C6 -105°; C4-C5-C6-C7 57°; C5-C6-C7-C8 -118°; O10-C11-N12-C13 36°	0.88
5	C3-C4-C5-C6 -94°; C4-C5-C6-C7 -179°; C5-C6-C7-C8 76°; O10-C11-N12-C13 -66°	1.38

CN(C)C/N=C\c1ccc(N)cc1

conformer	shape	relative energy (kcal/mol)
1	C1-N2-C4-N5 -63°; N2-C4-N5-C6 -153°; N5-C6-C7-C8 -30°; C9-C10-N11-H25 158°	0.00
2	C1-N2-C4-N5 61°; N2-C4-N5-C6 157°; N5-C6-C7-C8 -156°; C9-C10-N11-H25 -25°	0.01
3	C1-N2-C4-N5 -178°; N2-C4-N5-C6 92°; N5-C6-C7-C8 148°; C9-C10-N11-H25 158°	0.60

O=C1[C@H](Cl)CC[C@H]1Cl

conformer	shape	relative energy (kcal/mol)
1	differs in other angles	0.00
2	differs in other angles	1.10